# Bond dissociation enthalpy by substituent, calculated (isolated molecules, 298.15 K, machine-learned potential, ±0.02 eV)

| substituent | molecule | product | bond dissociation enthalpy (eV) |
| --- | --- | --- | --- |
| ethyl | CCc1ccnc(C(=O)O)n1 | CCc1c[c]nc(C(=O)O)n1 + [H] | 4.674 |
| isopropyl | CC(C)c1ccnc(C(=O)O)n1 | CC(C)c1c[c]nc(C(=O)O)n1 + [H] | 4.682 |
| methoxycarbonyl | COC(=O)c1ccnc(C(=O)O)n1 | COC(=O)c1c[c]nc(C(=O)O)n1 + [H] | 4.683 |
| cyclopropyl | O=C(O)c1nccc(C2CC2)n1 | O=C(O)c1n[c]cc(C2CC2)n1 + [H] | 4.701 |
| dimethylamino | CN(C)c1ccnc(C(=O)O)n1 | CN(C)c1c[c]nc(C(=O)O)n1 + [H] | 4.710 |
| formyl | O=Cc1ccnc(C(=O)O)n1 | O=Cc1c[c]nc(C(=O)O)n1 + [H] | 4.720 |
| trifluoromethyl | O=C(O)c1nccc(C(F)(F)F)n1 | O=C(O)c1n[c]cc(C(F)(F)F)n1 + [H] | 4.724 |
| methylsulfonyl | CS(=O)(=O)c1ccnc(C(=O)O)n1 | CS(=O)(=O)c1c[c]nc(C(=O)O)n1 + [H] | 4.742 |

| substituent | molecule | product | bond dissociation enthalpy (eV) |
| --- | --- | --- | --- |
| H | CCCc1ccc(N)cc1 | [CH2]C + [CH2]c1ccc(N)cc1 | 3.279 |
| methylsulfinyl | CS(=O)CCCc1ccc(N)cc1 | [CH2]CS(C)=O + [CH2]c1ccc(N)cc1 | 3.298 |
| methoxymethyl | COCCCCc1ccc(N)cc1 | [CH2]CCOC + [CH2]c1ccc(N)cc1 | 3.317 |
| amino | NCCCc1ccc(N)cc1 | [CH2]CN + [CH2]c1ccc(N)cc1 | 3.329 |
| formyl | Nc1ccc(CCCC=O)cc1 | [CH2]c1ccc(N)cc1 + [CH2]CC=O | 3.329 |
| carbamoyl | NC(=O)CCCc1ccc(N)cc1 | [CH2]CC(N)=O + [CH2]c1ccc(N)cc1 | 3.366 |
| trifluoromethyl | Nc1ccc(CCCC(F)(F)F)cc1 | [CH2]c1ccc(N)cc1 + [CH2]CC(F)(F)F | 3.368 |
| nitro | Nc1ccc(CCC[N+](=O)[O-])cc1 | [CH2]c1ccc(N)cc1 + [CH2]C[N+](=O)[O-] | 3.432 |

| substituent | molecule | product | bond dissociation enthalpy (eV) |
| --- | --- | --- | --- |
| benzyl | OCC(CCc1ccccc1)C(F)(F)F | [OH] + [CH2]C(CCc1ccccc1)C(F)(F)F | 4.069 |
| 4-aminophenyl | Nc1ccc(CC(CO)C(F)(F)F)cc1 | [CH2]C(Cc1ccc(N)cc1)C(F)(F)F + [OH] | 4.088 |
| trifluoromethoxy | OCC(COC(F)(F)F)C(F)(F)F | [OH] + [CH2]C(COC(F)(F)F)C(F)(F)F | 4.094 |
| H | CC(CO)C(F)(F)F | [CH2]C(C)C(F)(F)F + [OH] | 4.097 |
| 2-hydroxyethyl | OCCCC(CO)C(F)(F)F | [CH2]C(CCCO)C(F)(F)F + [OH] | 4.120 |
| amino | NCC(CO)C(F)(F)F | [CH2]C(CN)C(F)(F)F + [OH] | 4.174 |